## Conformers, computed (isolated molecules, atoms numbered as in the SMILES, hydrogens last, machine-learned potential, ±0.4 kJ/mol)

### CC[C@@H](F)[C@@H]1OCCC[C@@H]1CN

{"conformer": "1", "shape": "C1-C2-C3-F4 61°; C2-C3-C5-O6 -43°; C9-C10-C11-N12 178°; C10-C11-N12-H29 177°; C3 on C5 axial; C11 on C10 equatorial", "energy_above_the_lowest_kj_per_mol": 0.0}
{"conformer": "2", "shape": "C1-C2-C3-F4 -62°; C2-C3-C5-O6 174°; C9-C10-C11-N12 58°; C10-C11-N12-H29 -176°; C3 on C5 equatorial; C11 on C10 axial", "energy_above_the_lowest_kj_per_mol": 4.0}
{"conformer": "3", "shape": "C1-C2-C3-F4 175°; C2-C3-C5-O6 -41°; C9-C10-C11-N12 66°; C10-C11-N12-H29 173°; C3 on C5 axial; C11 on C10 equatorial", "energy_above_the_lowest_kj_per_mol": 6.2}
{"conformer": "4", "shape": "C1-C2-C3-F4 61°; C2-C3-C5-O6 -60°; C9-C10-C11-N12 54°; C10-C11-N12-H29 -78°; C3 on C5 equatorial; C11 on C10 axial", "energy_above_the_lowest_kj_per_mol": 7.0}
{"conformer": "5", "shape": "C1-C2-C3-F4 60°; C2-C3-C5-O6 -43°; C9-C10-C11-N12 172°; C10-C11-N12-H29 -167°; C3 on C5 axial; C11 on C10 equatorial", "energy_above_the_lowest_kj_per_mol": 7.1}

### CC[C@@H](F)[C@@H]1OCCC[C@H]1CN

{"conformer": "1", "shape": "C1-C2-C3-F4 60°; C2-C3-C5-O6 -44°; C9-C10-C11-N12 -168°; C10-C11-N12-H29 74°; C3 on C5 axial; C11 on C10 axial", "energy_above_the_lowest_kj_per_mol": 0.0}
{"conformer": "2", "shape": "C1-C2-C3-F4 54°; C2-C3-C5-O6 -174°; C9-C10-C11-N12 -171°; C10-C11-N12-H29 -69°; C3 on C5 axial; C11 on C10 axial", "energy_above_the_lowest_kj_per_mol": 10.2}
{"conformer": "3", "shape": "C1-C2-C3-F4 55°; C2-C3-C5-O6 -174°; C9-C10-C11-N12 -57°; C10-C11-N12-H29 77°; C3 on C5 axial; C11 on C10 axial", "energy_above_the_lowest_kj_per_mol": 10.8}
{"conformer": "4", "shape": "C1-C2-C3-F4 62°; C2-C3-C5-O6 -49°; C9-C10-C11-N12 -69°; C10-C11-N12-H29 173°", "energy_above_the_lowest_kj_per_mol": 13.0}
{"conformer": "5", "shape": "C1-C2-C3-F4 179°; C2-C3-C5-O6 -45°; C9-C10-C11-N12 -68°; C10-C11-N12-H29 174°", "energy_above_the_lowest_kj_per_mol": 13.1}

### CC[C@@H](F)[C@H]1OCCC[C@@H]1CN

{"conformer": "1", "shape": "C1-C2-C3-F4 59°; C2-C3-C5-O6 43°; C9-C10-C11-N12 155°; C10-C11-N12-H29 -156°; C3 on C5 equatorial; C11 on C10 equatorial", "energy_above_the_lowest_kj_per_mol": 0.0}
{"conformer": "2", "shape": "C1-C2-C3-F4 -64°; C2-C3-C5-O6 44°; C9-C10-C11-N12 57°; C10-C11-N12-H29 -76°; C3 on C5 equatorial; C11 on C10 equatorial", "energy_above_the_lowest_kj_per_mol": 0.1}
{"conformer": "3", "shape": "C1-C2-C3-F4 59°; C2-C3-C5-O6 46°; C9-C10-C11-N12 56°; C10-C11-N12-H29 -75°; C3 on C5 equatorial; C11 on C10 equatorial", "energy_above_the_lowest_kj_per_mol": 0.8}
{"conformer": "4", "shape": "C1-C2-C3-F4 -64°; C2-C3-C5-O6 43°; C9-C10-C11-N12 154°; C10-C11-N12-H29 -53°; C3 on C5 equatorial; C11 on C10 equatorial", "energy_above_the_lowest_kj_per_mol": 1.6}
{"conformer": "5", "shape": "C1-C2-C3-F4 57°; C2-C3-C5-O6 144°; C9-C10-C11-N12 -65°; C10-C11-N12-H29 -171°; C3 on C5 equatorial; C11 on C10 equatorial", "energy_above_the_lowest_kj_per_mol": 3.0}

### CC[C@@H](F)N(C)[C@@H]1[C@H](CN)c2c(noc2NC)C[C@@H]1C(F)(F)F

{"conformer": "1", "shape": "C1-C2-C3-F4 66°; C2-C3-N5-C6 -50°; C3-N5-C7-C8 -126°; C7-C8-C9-N10 162°; C8-C9-N10-H37 -178°; hydrogen bond N16-H···N10 1.98 Å", "energy_above_the_lowest_kj_per_mol": 0.0}
{"conformer": "2", "shape": "C1-C2-C3-F4 64°; C2-C3-N5-C6 -47°; C3-N5-C7-C8 48°; C7-C8-C9-N10 47°; C8-C9-N10-H37 159°", "energy_above_the_lowest_kj_per_mol": 10.0}
{"conformer": "3", "shape": "C1-C2-C3-F4 -34°; C2-C3-N5-C6 -45°; C3-N5-C7-C8 -125°; C7-C8-C9-N10 159°; C8-C9-N10-H37 -180°; hydrogen bond N16-H···N10 2.00 Å", "energy_above_the_lowest_kj_per_mol": 10.0}
{"conformer": "4", "shape": "C1-C2-C3-F4 62°; C2-C3-N5-C6 -66°; C3-N5-C7-C8 18°; C7-C8-C9-N10 39°; C8-C9-N10-H37 152°", "energy_above_the_lowest_kj_per_mol": 10.7}
{"conformer": "5", "shape": "C1-C2-C3-F4 177°; C2-C3-N5-C6 -52°; C3-N5-C7-C8 -129°; C7-C8-C9-N10 165°; C8-C9-N10-H37 -75°; hydrogen bond N16-H···N10 2.07 Å", "energy_above_the_lowest_kj_per_mol": 14.1}

### CC[C@@H](F)Oc1cc(OC(=O)n2cccn2)c(N)nn1

{"conformer": "1", "shape": "C1-C2-C3-F4 60°; C2-C3-O5-C6 164°; C3-O5-C6-C7 171°; C7-C8-O9-C10 -23°; C8-O9-C10-O11 3°", "energy_above_the_lowest_kj_per_mol": 0.0}
{"conformer": "2", "shape": "C1-C2-C3-F4 65°; C2-C3-O5-C6 89°; C3-O5-C6-C7 173°; C7-C8-O9-C10 21°; C8-O9-C10-O11 -2°", "energy_above_the_lowest_kj_per_mol": 2.7}
{"conformer": "3", "shape": "C1-C2-C3-F4 64°; C2-C3-O5-C6 90°; C3-O5-C6-C7 172°; C7-C8-O9-C10 -17°; C8-O9-C10-O11 0°", "energy_above_the_lowest_kj_per_mol": 3.0}
{"conformer": "4", "shape": "C1-C2-C3-F4 175°; C2-C3-O5-C6 163°; C3-O5-C6-C7 174°; C7-C8-O9-C10 -126°; C8-O9-C10-O11 -1°; hydrogen bond N18-H···O11 2.12 Å", "energy_above_the_lowest_kj_per_mol": 3.5}
{"conformer": "5", "shape": "C1-C2-C3-F4 64°; C2-C3-O5-C6 88°; C3-O5-C6-C7 175°; C7-C8-O9-C10 -125°; C8-O9-C10-O11 -1°; hydrogen bond N18-H···O11 2.13 Å", "energy_above_the_lowest_kj_per_mol": 7.0}

### CC[C@@H](F)c1c(CN)c(S)nc(CC(=O)O)c1NC(=O)O

{"conformer": "1", "shape": "C1-C2-C3-F4 68°; C2-C3-C5-C6 -69°; C5-C6-C7-N8 101°; C6-C7-N8-H30 -54°; C6-C9-S10-H32 178°; hydrogen bond N18-H···O15 2.01 Å", "energy_above_the_lowest_kj_per_mol": 0.0}
{"conformer": "2", "shape": "C1-C2-C3-F4 62°; C2-C3-C5-C6 -75°; C5-C6-C7-N8 104°; C6-C7-N8-H30 62°; C6-C9-S10-H32 179°; hydrogen bond N18-H···O15 2.05 Å", "energy_above_the_lowest_kj_per_mol": 9.8}
{"conformer": "3", "shape": "C1-C2-C3-F4 -60°; C2-C3-C5-C6 87°; C5-C6-C7-N8 74°; C6-C7-N8-H30 175°; C6-C9-S10-H32 178°", "energy_above_the_lowest_kj_per_mol": 14.5}
{"conformer": "4", "shape": "C1-C2-C3-F4 -64°; C2-C3-C5-C6 90°; C5-C6-C7-N8 107°; C6-C7-N8-H30 -65°; C6-C9-S10-H32 -165°", "energy_above_the_lowest_kj_per_mol": 18.4}
{"conformer": "5", "shape": "C1-C2-C3-F4 64°; C2-C3-C5-C6 85°; C5-C6-C7-N8 81°; C6-C7-N8-H30 60°; C6-C9-S10-H32 176°", "energy_above_the_lowest_kj_per_mol": 18.8}